Calculated conformers (isolated molecules, atoms numbered as in the SMILES, hydrogens last, ±0.004 eV)

N#C[C@@H]1[C@@H]2C[C@H](C(=O)O)CC[C@@]12C(N)=O

conformer: shape | energy above the lowest (eV)
1: C5-C6-C7-O8 116°; C6-C7-O9-H21 0°; C11-C12-C13-N14 98°; C12-C13-N14-H26 176°; hydrogen bond O9-H···O15 1.82 Å | 0.000
2: C5-C6-C7-O8 -116°; C6-C7-O9-H21 -178°; C11-C12-C13-N14 42°; C12-C13-N14-H26 169°; C3 on C4 equatorial; C7 on C6 equatorial; C13 on C12 axial; C3 on C12 equatorial | 0.007
3: C5-C6-C7-O8 7°; C6-C7-O9-H21 -179°; C11-C12-C13-N14 90°; C12-C13-N14-H26 172°; C3 on C4 equatorial; C7 on C6 equatorial; C13 on C12 axial; C3 on C12 equatorial | 0.064

N#C[C@@H]1[C@@H]2C[C@H](C(=O)O)CC[C@]12C(N)=O

1: C5-C6-C7-O8 -13°; C6-C7-O9-H21 179°; C11-C12-C13-N14 -8°; C12-C13-N14-H26 -12° | 0.000
2: C5-C6-C7-O8 120°; C6-C7-O9-H21 -180°; C11-C12-C13-N14 -7°; C12-C13-N14-H26 -174° | 0.028
3: C5-C6-C7-O8 -108°; C6-C7-O9-H21 -178°; C11-C12-C13-N14 2°; C12-C13-N14-H26 -7° | 0.072

N#C[C@@H]1[C@H]2C[C@@H](C(=O)O)CC[C@@]12C(N)=O

1: C5-C6-C7-O8 10°; C6-C7-O9-H21 -180°; C11-C12-C13-N14 165°; C12-C13-N14-H26 -178° | 0.000
2: C5-C6-C7-O8 21°; C6-C7-O9-H21 -178°; C11-C12-C13-N14 168°; C12-C13-N14-H26 -177° | 0.035
3: C5-C6-C7-O8 107°; C6-C7-O9-H21 178°; C11-C12-C13-N14 77°; C12-C13-N14-H26 173° | 0.071
4: C5-C6-C7-O8 131°; C6-C7-O9-H21 -177°; C11-C12-C13-N14 37°; C12-C13-N14-H26 168° | 0.087

CC/C=N\OC(=O)Cc1ccccc1

1: C1-C2-C3-N4 77°; C3-N4-O5-C6 -165°; N4-O5-C6-O7 0°; O5-C6-C8-C9 -56°; C6-C8-C9-C10 112° | 0.000
2: C1-C2-C3-N4 80°; C3-N4-O5-C6 -165°; N4-O5-C6-O7 0°; O5-C6-C8-C9 -64°; C6-C8-C9-C10 107° | 0.003
3: C1-C2-C3-N4 81°; C3-N4-O5-C6 -171°; N4-O5-C6-O7 -176°; O5-C6-C8-C9 76°; C6-C8-C9-C10 -121° | 0.008
4: C1-C2-C3-N4 81°; C3-N4-O5-C6 -174°; N4-O5-C6-O7 -178°; O5-C6-C8-C9 77°; C6-C8-C9-C10 60° | 0.008
5: C1-C2-C3-N4 -82°; C3-N4-O5-C6 -172°; N4-O5-C6-O7 -177°; O5-C6-C8-C9 76°; C6-C8-C9-C10 -121° | 0.012

C[S@@](=O)[C@H]1NC(=O)[C@@H]1C1CC1

1: C1-S2-C4-N5 -175°; C6-C8-C9-C10 -29° | 0.000
2: C1-S2-C4-N5 -54°; C6-C8-C9-C10 44° | 0.016
3: C1-S2-C4-N5 -180°; C6-C8-C9-C10 89° | 0.018
4: C1-S2-C4-N5 71°; C6-C8-C9-C10 -26° | 0.028

C[S@@](=O)[C@H]1NC(=O)[C@H]1C1CC1

1: C1-S2-C4-N5 71°; C6-C8-C9-C10 -46° | 0.000
2: C1-S2-C4-N5 63°; C6-C8-C9-C10 -104° | 0.042
3: C1-S2-C4-N5 -174°; C6-C8-C9-C10 -157° | 0.064
4: C1-S2-C4-N5 -34°; C6-C8-C9-C10 -59° | 0.077